# Reaction energies, calculated (gas phase, 298.15 K, from a machine-learned potential, ±3 kJ/mol)

| reaction | type | reaction enthalpy (kJ/mol) |
| --- | --- | --- |
| ON=CC1COCS1 + [H][H] -> ONCC1COCS1 | hydrogenation of the C=N bond | -64.5 |
| ON=CC1COCS1 + ClCl -> ON=CC1COC(Cl)S1 + Cl | chlorination of a saturated carbon | -133.3 |
| ON=CC1CSCN1 + ClCl -> ON=CC1(Cl)CSCN1 + Cl | chlorination of a saturated carbon | -131.1 |
| ON=CC1CSCN1 + C -> C=NO + CC1CSCN1 | exchange of groups with methane | 18.9 |
| ON=CCC1CCCN1 + ClCl -> ON=CCC1NCCC1Cl + Cl | chlorination of a saturated carbon | -131.4 |
| ON=CCC1CCCN1 + ClCl -> ON=CCC1CC(Cl)CN1 + Cl | chlorination of a saturated carbon | -125.1 |
| ON=CCc1nnon1 + [H][H] -> ONCCc1nnon1 | hydrogenation of the C=N bond | -70.2 |
| ON=CCc1nnon1 + ClCl -> ON=CC(Cl)c1nnon1 + Cl | chlorination of a saturated carbon | -100.0 |